## Tautomeric equilibria, computed (gas phase, 298.15 K, ±0.7 kcal/mol)

tautomer A: tautomer B | ΔH (A to B) (kcal/mol) | ΔG (A to B) (kcal/mol)
COc1csc(C(=O)Nc2nnoc2S)n1: COc1csc(C(O)=Nc2nnoc2S)n1 | 8.6 | 8.1
COc1csc(C(=O)Nc2nnoc2S)n1: COc1csc(C(=O)Nc2n[nH]oc2=S)n1 | 10.3 | 10.0
COc1csc(C(=O)Nc2nnoc2S)n1: COc1csc(C(=O)N=c2[nH][nH]oc2=S)n1 | 32.0 | 31.7
COc1csc(C(=O)Nc2nnoc2S)n1: COC1=CSC(C(=O)N=C2N=NOC2=S)N1 | 40.4 | 41.5
COP(=O)(OC)OC1CCCC1C(N)=O: COP(=O)(OC)OC1CCCC1=C(N)O | 17.4 | 17.6
COP(=O)(OC)OC1CCCC1C(N)=O: COP(=O)(OC)OC1CCCC1C(=N)O | 15.7 | 15.4
O=CC1NC(=O)C1CF: O=CC1NC(O)=C1CF | 29.2 | 29.1
O=CC1NC(=O)C1CF: OC=C1NC(O)=C1CF | 38.7 | 38.6
O=CC1NC(=O)C1CF: OC=C1N=C(O)C1CF | 23.1 | 23.5
O=CC1NC(=O)C1CF: O=CC1N=C(O)C1CF | 15.0 | 15.2